# Computed acidities (isolated molecules, 298.15 K, from a machine-learned potential, ±0.5 kcal/mol)

## COC(=O)CCCC[N+](=O)[O-]

ion formed: atom | deprotonation enthalpy (kcal/mol)
- COC(=O)CCC[CH-][N+](=O)[O-]: C | 351.4
- COC(=O)[CH-]CCC[N+](=O)[O-]: C | 359.4

## COCCCCC(=O)N=[N+]=[N-]

- COCCC[CH-]C(=O)N=[N+]=[N-]: C | 356.7

## COCCCCC(N)=O

- COCCCCC([NH-])=O: N | 359.5
- COCCC[CH-]C(N)=O: C | 373.1

## COCCCCCO

- COCCCCC[O-]: O | 374.8

## COOCCCCN

- COOCCCC[NH-]: N | 390.5

## COOCCCCO

- COOCCCC[O-]: O | 369.9